Tautomers, calculated (isolated molecules, 298.15 K, machine-learned potential, ±0.3 kcal/mol):

tautomer A	tautomer B	ΔH (A to B) (kcal/mol)	ΔG (A to B) (kcal/mol)	B at equilibrium (%)
COC(O)=CC(C)Br	COC(=O)CC(C)Br	-23.9	-23.9	>99
NCC(=O)NO	NCC(O)N=O	25.4	25.4	<1
NCC(O)=NO	NCC(O)N=O	22.0	22.2	<1
NC=C(O)NO	NCC(O)N=O	3.4	3.4	<1
N=CC(O)NO	NCC(O)N=O	7.4	6.7	<1
N#CCC=C(S)OCN	N#CCCC(=S)OCN	-13.9	-13.7	>99
C#CCC=CO	C#CCCC=O	-9.6	-9.9	>99